## Electron affinities of radicals (computed, isolated molecules, 298.15 K, ±2 kJ/mol)

radical	anion	electron affinity (kJ/mol)
C=Cc1ncc([O])cn1	C=Cc1ncc([O-])cn1	274